# Conformers, calculated (isolated molecules, atoms numbered as in the SMILES, hydrogens last, ±0.4 kJ/mol)

## N#C[C@H]1COCSC1

conformer: shape, relative energy (kJ/mol)
- 1: C2 on C3 axial, 0.00
- 2: differs in other angles, 14.35
- 3: differs in other angles, 17.13

## CN[C@H](c1ccsc1F)c1nccc2ccncc12

- 1: C1-N2-C3-C4 -52°; N2-C3-C4-C5 -64°; N2-C3-C10-N11 32°, 0.00
- 2: C1-N2-C3-C4 -170°; N2-C3-C4-C5 -64°; N2-C3-C10-N11 29°, 2.20
- 3: C1-N2-C3-C4 -166°; N2-C3-C4-C5 62°; N2-C3-C10-N11 23°, 6.20
- 4: C1-N2-C3-C4 -172°; N2-C3-C4-C5 -30°; N2-C3-C10-N11 -133°, 10.06

## O=S(=O)(Nc1ccc2ccccc2c1)[C@H]1C[C@H]2CCN[C@@H]2C1

- 1: O1-S2-N4-C5 168°; S2-N4-C5-C6 -139°; O1-S2-C15-C16 -55°, 0.00
- 2: O1-S2-N4-C5 60°; S2-N4-C5-C6 -61°; O1-S2-C15-C16 60°, 0.40
- 3: O1-S2-N4-C5 59°; S2-N4-C5-C6 124°; O1-S2-C15-C16 60°, 0.74
- 4: O1-S2-N4-C5 62°; S2-N4-C5-C6 127°; O1-S2-C15-C16 60°, 4.50
- 5: O1-S2-N4-C5 178°; S2-N4-C5-C6 59°; O1-S2-C15-C16 58°, 4.52

## O=S(=O)(Nc1ccc2ccccc2c1)[C@H]1C[C@@H]2CCN[C@H]2C1

- 1: O1-S2-N4-C5 61°; S2-N4-C5-C6 -56°; O1-S2-C15-C16 68°, 0.00
- 2: O1-S2-N4-C5 -168°; S2-N4-C5-C6 -59°; O1-S2-C15-C16 -66°, 1.64
- 3: O1-S2-N4-C5 -63°; S2-N4-C5-C6 -133°; O1-S2-C15-C16 179°, 2.75
- 4: O1-S2-N4-C5 -54°; S2-N4-C5-C6 -127°; O1-S2-C15-C16 -70°, 5.67

## O=S(=O)(Nc1ccc2ccccc2c1)[C@H]1C[C@@H]2CCN[C@@H]2C1

- 1: O1-S2-N4-C5 -65°; S2-N4-C5-C6 55°; O1-S2-C15-C16 176°, 0.00
- 2: O1-S2-N4-C5 -173°; S2-N4-C5-C6 -57°; O1-S2-C15-C16 -177°, 4.09
- 3: O1-S2-N4-C5 166°; S2-N4-C5-C6 54°; O1-S2-C15-C16 -49°, 4.32
- 4: O1-S2-N4-C5 168°; S2-N4-C5-C6 55°; O1-S2-C15-C16 -47°, 4.38
- 5: O1-S2-N4-C5 -169°; S2-N4-C5-C6 126°; O1-S2-C15-C16 -73°, 7.80

## CC(=O)O[C@H]1CC[C@H](S)C1=O

- 1: C1-C2-O4-C5 -178°; C2-O4-C5-C6 -72°; C7-C8-S9-H21 -158°, 0.00
- 2: C1-C2-O4-C5 -179°; C2-O4-C5-C6 -68°; C7-C8-S9-H21 -167°, 0.26
- 3: C1-C2-O4-C5 179°; C2-O4-C5-C6 84°; C7-C8-S9-H21 -163°, 4.41
- 4: C1-C2-O4-C5 174°; C2-O4-C5-C6 153°; C7-C8-S9-H21 -169°, 4.45
- 5: C1-C2-O4-C5 179°; C2-O4-C5-C6 85°; C7-C8-S9-H21 -165°, 6.27